Bonds broken and formed (computed, gas phase, 298.15 K, bond dissociation enthalpies in kJ/mol, ±2 kJ/mol)

CC(C)c1ccc2ccccc2c1 + S → CS + CCc1ccc2ccccc2c1; broken C-C in CC(C)c1ccc2ccccc2c1 316, S-H in S 380; formed C-S in CS 311, C-H in CCc1ccc2ccccc2c1 362; ΔH 696 - 673 = 23 kJ/mol

NC(=O)N1CCN(C(F)(F)F)CC1 + O → OC(F)(F)F + NC(=O)N1CCNCC1; broken C-N in NC(=O)N1CCN(C(F)(F)F)CC1 403, O-H in O 496; formed C-O in OC(F)(F)F 480, N-H in NC(=O)N1CCNCC1 396; ΔH 899 - 876 = 23 kJ/mol